Vibrations (computed, isolated molecules, harmonic)

**NC[C@@H]1C=CCC[C@H]1S, C7H13NS**

Frequencies (harmonic, cm-1): 62, 130, 161, 206, 229, 232, 273, 333, 358, 389, 432, 481, 612, 682, 700, 784, 830, 858, 895, 916, 926, 969, 990, 1003, 1017, 1054, 1107, 1114, 1133, 1174, 1193, 1228, 1246, 1285, 1309, 1315, 1333, 1374, 1377, 1389, 1417, 1430, 1484, 1496, 1518, 1653, 1702, 2686, 2978, 3001, 3020, 3025, 3066, 3070, 3091, 3097, 3133, 3168, 3503, 3593
Zero-point energy: 503.8 kJ/mol
Entropy at 298.15 K (vibrations below 60 cm^-1 counted as 60): 400.6 J/(mol K)
Rotational constants (GHz): 1.572, 1.314, 0.829

**[SiH3]C1=C[C@@H](Cc2ccccc2)C1, C11H14Si**

Frequencies (harmonic, cm-1): 30, 39, 72, 100, 114, 163, 223, 267, 316, 355, 411, 427, 484, 510, 593, 629, 655, 668, 711, 750, 813, 824, 850, 859, 902, 919, 928, 947, 956, 971, 986, 991, 1004, 1007, 1019, 1050, 1062, 1094, 1122, 1139, 1172, 1183, 1198, 1212, 1232, 1238, 1256, 1329, 1335, 1356, 1372, 1476, 1487, 1491, 1533, 1600, 1632, 1654, 2243, 2247, 2255, 3029, 3043, 3048, 3079, 3102, 3166, 3169, 3181, 3185, 3194, 3207
Zero-point energy: 555.4 kJ/mol
Entropy at 298.15 K (vibrations below 60 cm^-1 counted as 60): 456.4 J/(mol K)
Rotational constants (GHz): 2.139, 0.348, 0.319

**N#Cc1ccc(C=O)o1, C6H3NO2**

Frequencies (harmonic, cm-1): 95, 126, 187, 222, 245, 433, 462, 550, 617, 626, 667, 764, 829, 905, 982, 995, 1005, 1036, 1223, 1248, 1269, 1379, 1432, 1539, 1618, 1751, 2288, 2985, 3271, 3283
Zero-point energy: 203.5 kJ/mol
Entropy at 298.15 K (vibrations below 60 cm^-1 counted as 60): 359.5 J/(mol K)
Rotational constants (GHz): 5.942, 0.933, 0.806

**CC(C)Oc1cc(N)cc(C(C)(C)S(N)(=O)=O)c1, C12H20N2O3S**

Frequencies (harmonic, cm-1): 23, 49, 51, 81, 94, 108, 175, 196, 208, 214, 220, 231, 240, 249, 256, 277, 293, 301, 304, 323, 326, 338, 371, 394, 422, 442, 455, 489, 521, 527, 549, 581, 586, 622, 641, 657, 664, 706, 716, 834, 847, 860, 866, 883, 904, 941, 946, 961, 969, 990, 1014, 1031, 1052, 1093, 1118, 1153, 1158, 1171, 1176, 1197, 1203, 1212, 1218, 1260, 1312, 1346, 1370, 1382, 1384, 1392, 1403, 1414, 1423, 1423, 1484, 1488, 1493, 1496, 1500, 1502, 1508, 1520, 1524, 1531, 1585, 1645, 1653, 1670, 3032, 3042, 3048, 3049, 3051, 3119, 3126, 3129, 3130, 3130, 3138, 3148, 3158, 3189, 3207, 3259, 3527, 3569, 3641, 3674
Zero-point energy: 836.0 kJ/mol
Entropy at 298.15 K (vibrations below 60 cm^-1 counted as 60): 587.6 J/(mol K)
Rotational constants (GHz): 0.559, 0.255, 0.206

**NS(=O)(=O)[C@@H]1CC[C@H](CCCc2cncnc2)S1, C11H17N3O2S2**

Frequencies (harmonic, cm-1): 35, 48, 62, 94, 120, 124, 136, 170, 187, 206, 234, 260, 283, 318, 333, 359, 369, 378, 416, 440, 460, 491, 503, 519, 532, 599, 626, 641, 648, 692, 732, 742, 776, 784, 827, 867, 889, 918, 924, 933, 963, 971, 994, 1005, 1031, 1042, 1068, 1076, 1096, 1107, 1112, 1137, 1162, 1171, 1181, 1194, 1200, 1203, 1242, 1258, 1263, 1267, 1293, 1314, 1338, 1349, 1368, 1383, 1388, 1392, 1398, 1410, 1453, 1470, 1484, 1489, 1490, 1499, 1500, 1608, 1613, 1638, 3017, 3029, 3044, 3048, 3059, 3065, 3067, 3084, 3094, 3107, 3110, 3125, 3156, 3187, 3196, 3397, 3623
Zero-point energy: 751.9 kJ/mol
Entropy at 298.15 K (vibrations below 60 cm^-1 counted as 60): 544.5 J/(mol K)
Rotational constants (GHz): 0.515, 0.336, 0.245

**Cc1ccc2nn[nH]c2c1, C7H7N3**

Frequencies (harmonic, cm-1): 83, 143, 239, 292, 332, 428, 434, 474, 477, 610, 615, 697, 773, 775, 821, 824, 860, 958, 977, 1008, 1025, 1045, 1065, 1147, 1180, 1240, 1289, 1303, 1331, 1394, 1416, 1420, 1480, 1493, 1505, 1552, 1633, 1678, 3041, 3107, 3130, 3180, 3191, 3215, 3683
Zero-point energy: 350.3 kJ/mol
Entropy at 298.15 K (vibrations below 60 cm^-1 counted as 60): 363.6 J/(mol K)
Rotational constants (GHz): 3.593, 1.058, 0.822